**Bond dissociation enthalpies, computed (gas phase, 298.15 K, ±0.5 kcal/mol)**

CCC1CCC(SC)CC1:

{"bond": "C-C", "radicals_formed": "methyl radical, [CH3] + [CH2]C1CCC(SC)CC1", "bond_dissociation_enthalpy_kcal_per_mol": 89.5}
{"bond": "C-C", "radicals_formed": "ethyl radical, [CH2]C + CSC1CC[CH]CC1", "bond_dissociation_enthalpy_kcal_per_mol": 88.0}
{"bond": "C-S", "radicals_formed": "CCC1CC[CH]CC1 + C[S]", "bond_dissociation_enthalpy_kcal_per_mol": 72.8}
{"bond": "C-S", "radicals_formed": "CCC1CCC([S])CC1 + methyl radical, [CH3]", "bond_dissociation_enthalpy_kcal_per_mol": 73.6}
{"bond": "C-H", "radicals_formed": "[CH2]CC1CCC(SC)CC1 + hydrogen atom, [H]", "bond_dissociation_enthalpy_kcal_per_mol": 101.4}
{"bond": "C-H", "radicals_formed": "C[CH]C1CCC(SC)CC1 + hydrogen atom, [H]", "bond_dissociation_enthalpy_kcal_per_mol": 98.6}
{"bond": "C-H", "radicals_formed": "CC[C]1CCC(SC)CC1 + hydrogen atom, [H]", "bond_dissociation_enthalpy_kcal_per_mol": 97.5}
{"bond": "C-H", "radicals_formed": "CCC1[CH]CC(SC)CC1 + hydrogen atom, [H]", "bond_dissociation_enthalpy_kcal_per_mol": 98.9}
{"bond": "C-H", "radicals_formed": "CCC1C[CH]C(SC)CC1 + hydrogen atom, [H]", "bond_dissociation_enthalpy_kcal_per_mol": 99.6}
{"bond": "C-H", "radicals_formed": "CCC1CC[C](SC)CC1 + hydrogen atom, [H]", "bond_dissociation_enthalpy_kcal_per_mol": 92.6}
{"bond": "C-H", "radicals_formed": "[CH2]SC1CCC(CC)CC1 + hydrogen atom, [H]", "bond_dissociation_enthalpy_kcal_per_mol": 93.2}

CN(C)C1CCC(C2CC2)CC1:

{"bond": "C-N", "radicals_formed": "methyl radical, [CH3] + C[N]C1CCC(C2CC2)CC1", "bond_dissociation_enthalpy_kcal_per_mol": 76.5}
{"bond": "C-N", "radicals_formed": "C[N]C + [CH]1CCC(C2CC2)CC1", "bond_dissociation_enthalpy_kcal_per_mol": 77.4}
{"bond": "C-C", "radicals_formed": "CN(C)C1CC[CH]CC1 + [CH]1CC1", "bond_dissociation_enthalpy_kcal_per_mol": 98.4}
{"bond": "C-H", "radicals_formed": "[CH2]N(C)C1CCC(C2CC2)CC1 + hydrogen atom, [H]", "bond_dissociation_enthalpy_kcal_per_mol": 91.0}
{"bond": "C-H", "radicals_formed": "CN(C)[C]1CCC(C2CC2)CC1 + hydrogen atom, [H]", "bond_dissociation_enthalpy_kcal_per_mol": 91.9}
{"bond": "C-H", "radicals_formed": "CN(C)C1[CH]CC(C2CC2)CC1 + hydrogen atom, [H]", "bond_dissociation_enthalpy_kcal_per_mol": 98.6}
{"bond": "C-H", "radicals_formed": "CN(C)C1C[CH]C(C2CC2)CC1 + hydrogen atom, [H]", "bond_dissociation_enthalpy_kcal_per_mol": 99.1}
{"bond": "C-H", "radicals_formed": "CN(C)C1CC[C](C2CC2)CC1 + hydrogen atom, [H]", "bond_dissociation_enthalpy_kcal_per_mol": 96.3}
{"bond": "C-H", "radicals_formed": "CN(C)C1CCC([C]2CC2)CC1 + hydrogen atom, [H]", "bond_dissociation_enthalpy_kcal_per_mol": 106.5}
{"bond": "C-H", "radicals_formed": "CN(C)C1CCC(C2[CH]C2)CC1 + hydrogen atom, [H]", "bond_dissociation_enthalpy_kcal_per_mol": 108.8}

CN(C)C1CCC(N)CC1:

{"bond": "C-N", "radicals_formed": "methyl radical, [CH3] + C[N]C1CCC(N)CC1", "bond_dissociation_enthalpy_kcal_per_mol": 76.2}
{"bond": "C-N", "radicals_formed": "C[N]C + NC1CC[CH]CC1", "bond_dissociation_enthalpy_kcal_per_mol": 77.4}
{"bond": "C-N", "radicals_formed": "CN(C)C1CC[CH]CC1 + amino radical, [NH2]", "bond_dissociation_enthalpy_kcal_per_mol": 86.8}
{"bond": "C-H", "radicals_formed": "[CH2]N(C)C1CCC(N)CC1 + hydrogen atom, [H]", "bond_dissociation_enthalpy_kcal_per_mol": 91.0}
{"bond": "C-H", "radicals_formed": "CN(C)[C]1CCC(N)CC1 + hydrogen atom, [H]", "bond_dissociation_enthalpy_kcal_per_mol": 91.9}
{"bond": "C-H", "radicals_formed": "CN(C)C1[CH]CC(N)CC1 + hydrogen atom, [H]", "bond_dissociation_enthalpy_kcal_per_mol": 98.6}
{"bond": "C-H", "radicals_formed": "CN(C)C1C[CH]C(N)CC1 + hydrogen atom, [H]", "bond_dissociation_enthalpy_kcal_per_mol": 99.6}
{"bond": "C-H", "radicals_formed": "CN(C)C1CC[C](N)CC1 + hydrogen atom, [H]", "bond_dissociation_enthalpy_kcal_per_mol": 91.1}
{"bond": "N-H", "radicals_formed": "CN(C)C1CCC([NH])CC1 + hydrogen atom, [H]", "bond_dissociation_enthalpy_kcal_per_mol": 100.7}

CN(C)C1CCC(S(C)(=O)=O)CC1:

{"bond": "C-N", "radicals_formed": "methyl radical, [CH3] + C[N]C1CCC(S(C)(=O)=O)CC1", "bond_dissociation_enthalpy_kcal_per_mol": 76.4}
{"bond": "C-N", "radicals_formed": "C[N]C + CS(=O)(=O)C1CC[CH]CC1", "bond_dissociation_enthalpy_kcal_per_mol": 77.6}
{"bond": "C-S", "radicals_formed": "CN(C)C1CC[CH]CC1 + C[S](=O)=O", "bond_dissociation_enthalpy_kcal_per_mol": 72.4}
{"bond": "C-S", "radicals_formed": "CN(C)C1CCC([S](=O)=O)CC1 + methyl radical, [CH3]", "bond_dissociation_enthalpy_kcal_per_mol": 71.1}
{"bond": "C-H", "radicals_formed": "[CH2]N(C)C1CCC(S(C)(=O)=O)CC1 + hydrogen atom, [H]", "bond_dissociation_enthalpy_kcal_per_mol": 91.2}
{"bond": "C-H", "radicals_formed": "CN(C)[C]1CCC(S(C)(=O)=O)CC1 + hydrogen atom, [H]", "bond_dissociation_enthalpy_kcal_per_mol": 91.9}
{"bond": "C-H", "radicals_formed": "CN(C)C1[CH]CC(S(C)(=O)=O)CC1 + hydrogen atom, [H]", "bond_dissociation_enthalpy_kcal_per_mol": 98.8}
{"bond": "C-H", "radicals_formed": "CN(C)C1C[CH]C(S(C)(=O)=O)CC1 + hydrogen atom, [H]", "bond_dissociation_enthalpy_kcal_per_mol": 99.6}
{"bond": "C-H", "radicals_formed": "CN(C)C1CC[C](S(C)(=O)=O)CC1 + hydrogen atom, [H]", "bond_dissociation_enthalpy_kcal_per_mol": 97.8}
{"bond": "C-H", "radicals_formed": "[CH2]S(=O)(=O)C1CCC(N(C)C)CC1 + hydrogen atom, [H]", "bond_dissociation_enthalpy_kcal_per_mol": 104.2}

CN(C)C1CCC(S)CC1:

{"bond": "C-N", "radicals_formed": "methyl radical, [CH3] + C[N]C1CCC(S)CC1", "bond_dissociation_enthalpy_kcal_per_mol": 76.6}
{"bond": "C-N", "radicals_formed": "C[N]C + SC1CC[CH]CC1", "bond_dissociation_enthalpy_kcal_per_mol": 77.4}
{"bond": "C-S", "radicals_formed": "CN(C)C1CC[CH]CC1 + sulfanyl radical, [SH]", "bond_dissociation_enthalpy_kcal_per_mol": 75.1}
{"bond": "C-H", "radicals_formed": "[CH2]N(C)C1CCC(S)CC1 + hydrogen atom, [H]", "bond_dissociation_enthalpy_kcal_per_mol": 91.1}
{"bond": "C-H", "radicals_formed": "CN(C)[C]1CCC(S)CC1 + hydrogen atom, [H]", "bond_dissociation_enthalpy_kcal_per_mol": 91.8}
{"bond": "C-H", "radicals_formed": "CN(C)C1[CH]CC(S)CC1 + hydrogen atom, [H]", "bond_dissociation_enthalpy_kcal_per_mol": 98.4}
{"bond": "C-H", "radicals_formed": "CN(C)C1C[CH]C(S)CC1 + hydrogen atom, [H]", "bond_dissociation_enthalpy_kcal_per_mol": 98.5}
{"bond": "C-H", "radicals_formed": "CN(C)C1CC[C](S)CC1 + hydrogen atom, [H]", "bond_dissociation_enthalpy_kcal_per_mol": 93.0}
{"bond": "S-H", "radicals_formed": "CN(C)C1CCC([S])CC1 + hydrogen atom, [H]", "bond_dissociation_enthalpy_kcal_per_mol": 87.7}

CN(C)C1CCC([N+](=O)[O-])CC1:

{"bond": "C-N", "radicals_formed": "methyl radical, [CH3] + C[N]C1CCC([N+](=O)[O-])CC1", "bond_dissociation_enthalpy_kcal_per_mol": 76.7}
{"bond": "C-N", "radicals_formed": "C[N]C + O=[N+]([O-])C1CC[CH]CC1", "bond_dissociation_enthalpy_kcal_per_mol": 77.8}
{"bond": "C-H", "radicals_formed": "[CH2]N(C)C1CCC([N+](=O)[O-])CC1 + hydrogen atom, [H]", "bond_dissociation_enthalpy_kcal_per_mol": 91.5}
{"bond": "C-H", "radicals_formed": "CN(C)[C]1CCC([N+](=O)[O-])CC1 + hydrogen atom, [H]", "bond_dissociation_enthalpy_kcal_per_mol": 91.9}
{"bond": "C-H", "radicals_formed": "CN(C)C1[CH]CC([N+](=O)[O-])CC1 + hydrogen atom, [H]", "bond_dissociation_enthalpy_kcal_per_mol": 99.0}
{"bond": "C-H", "radicals_formed": "CN(C)C1C[CH]C([N+](=O)[O-])CC1 + hydrogen atom, [H]", "bond_dissociation_enthalpy_kcal_per_mol": 99.4}
{"bond": "C-H", "radicals_formed": "CN(C)C1CC[C]([N+](=O)[O-])CC1 + hydrogen atom, [H]", "bond_dissociation_enthalpy_kcal_per_mol": 97.3}
{"bond": "C-N", "radicals_formed": "CN(C)C1CC[CH]CC1 + O=[N+][O-]", "bond_dissociation_enthalpy_kcal_per_mol": 63.3}

COC(=O)C1CCC(Br)CC1:

{"bond": "C-O", "radicals_formed": "methyl radical, [CH3] + [O]C(=O)C1CCC(Br)CC1", "bond_dissociation_enthalpy_kcal_per_mol": 87.2}
{"bond": "C-O", "radicals_formed": "methoxy radical, C[O] + O=[C]C1CCC(Br)CC1", "bond_dissociation_enthalpy_kcal_per_mol": 100.2}
{"bond": "C-C", "radicals_formed": "CO[C]=O + BrC1CC[CH]CC1", "bond_dissociation_enthalpy_kcal_per_mol": 92.7}
{"bond": "C-Br", "radicals_formed": "COC(=O)C1CC[CH]CC1 + bromine atom, [Br]", "bond_dissociation_enthalpy_kcal_per_mol": 72.2}
{"bond": "C-H", "radicals_formed": "[CH2]OC(=O)C1CCC(Br)CC1 + hydrogen atom, [H]", "bond_dissociation_enthalpy_kcal_per_mol": 99.4}
{"bond": "C-H", "radicals_formed": "COC(=O)[C]1CCC(Br)CC1 + hydrogen atom, [H]", "bond_dissociation_enthalpy_kcal_per_mol": 91.5}
{"bond": "C-H", "radicals_formed": "COC(=O)C1[CH]CC(Br)CC1 + hydrogen atom, [H]", "bond_dissociation_enthalpy_kcal_per_mol": 99.7}
{"bond": "C-H", "radicals_formed": "COC(=O)C1C[CH]C(Br)CC1 + hydrogen atom, [H]", "bond_dissociation_enthalpy_kcal_per_mol": 96.6}
{"bond": "C-H", "radicals_formed": "COC(=O)C1CC[C](Br)CC1 + hydrogen atom, [H]", "bond_dissociation_enthalpy_kcal_per_mol": 97.7}

COC(=O)C1CCC(C(=O)OC)CC1:

{"bond": "C-O", "radicals_formed": "methyl radical, [CH3] + COC(=O)C1CCC(C([O])=O)CC1", "bond_dissociation_enthalpy_kcal_per_mol": 87.6}
{"bond": "C-O", "radicals_formed": "methoxy radical, C[O] + COC(=O)C1CCC([C]=O)CC1", "bond_dissociation_enthalpy_kcal_per_mol": 100.3}
{"bond": "C-C", "radicals_formed": "CO[C]=O + COC(=O)C1CC[CH]CC1", "bond_dissociation_enthalpy_kcal_per_mol": 93.0}
{"bond": "C-H", "radicals_formed": "[CH2]OC(=O)C1CCC(C(=O)OC)CC1 + hydrogen atom, [H]", "bond_dissociation_enthalpy_kcal_per_mol": 99.3}
{"bond": "C-H", "radicals_formed": "COC(=O)[C]1CCC(C(=O)OC)CC1 + hydrogen atom, [H]", "bond_dissociation_enthalpy_kcal_per_mol": 91.4}
{"bond": "C-H", "radicals_formed": "COC(=O)C1[CH]CC(C(=O)OC)CC1 + hydrogen atom, [H]", "bond_dissociation_enthalpy_kcal_per_mol": 99.8}